Bond dissociation enthalpies (calculated, gas phase, 298.15 K, some bonds left out, machine-learned potential, ±0.6 kcal/mol)

COC(=O)c1cc(NC(C)=O)nc(N)n1

| bond | radicals formed | bond dissociation enthalpy (kcal/mol) |
| --- | --- | --- |
| C-O | methyl radical ([CH3]) + CC(=O)Nc1cc(C([O])=O)nc(N)n1 | 87.3 |
| C-O | methoxy radical (C[O]) + CC(=O)Nc1cc([C]=O)nc(N)n1 | 100.2 |
| C-C | CO[C]=O + CC(=O)Nc1c[c]nc(N)n1 | 98.7 |
| C-N | COC(=O)c1c[c]nc(N)n1 + CC([NH])=O | 111.0 |
| C-N | COC(=O)c1cc([NH])nc(N)n1 + acetyl radical (C[C]=O) | 90.5 |
| C-C | COC(=O)c1cc(N[C]=O)nc(N)n1 + methyl radical ([CH3]) | 88.4 |
| C-N | COC(=O)c1cc(NC(C)=O)n[c]n1 + amino radical ([NH2]) | 111.4 |
| C-H | [CH2]OC(=O)c1cc(NC(C)=O)nc(N)n1 + hydrogen atom ([H]) | 99.1 |
| C-H | COC(=O)c1[c]c(NC(C)=O)nc(N)n1 + hydrogen atom ([H]) | 117.4 |
| N-H | COC(=O)c1cc([N]C(C)=O)nc(N)n1 + hydrogen atom ([H]) | 107.9 |
| C-H | [CH2]C(=O)Nc1cc(C(=O)OC)nc(N)n1 + hydrogen atom ([H]) | 98.0 |
| N-H | COC(=O)c1cc(NC(C)=O)nc([NH])n1 + hydrogen atom ([H]) | 103.9 |

COC(=O)c1cc(O)ncn1

| bond | radicals formed | bond dissociation enthalpy (kcal/mol) |
| --- | --- | --- |
| C-O | methyl radical ([CH3]) + [O]C(=O)c1cc(O)ncn1 | 88.7 |
| C-C | CO[C]=O + Oc1c[c]ncn1 | 99.6 |
| C-O | COC(=O)c1c[c]ncn1 + hydroxyl radical ([OH]) | 116.5 |
| C-H | [CH2]OC(=O)c1cc(O)ncn1 + hydrogen atom ([H]) | 99.4 |
| C-H | COC(=O)c1[c]c(O)ncn1 + hydrogen atom ([H]) | 117.6 |
| O-H | COC(=O)c1cc([O])ncn1 + hydrogen atom ([H]) | 104.8 |
| C-H | COC(=O)c1cc(O)n[c]n1 + hydrogen atom ([H]) | 109.4 |

COC(=O)c1cc(OC)nc(-c2ccccc2)n1

| bond | radicals formed | bond dissociation enthalpy (kcal/mol) |
| --- | --- | --- |
| C-O | methyl radical ([CH3]) + COc1cc(C([O])=O)nc(-c2ccccc2)n1 | 88.1 |
| C-O | methoxy radical (C[O]) + COc1cc([C]=O)nc(-c2ccccc2)n1 | 101.3 |
| C-C | CO[C]=O + COc1c[c]nc(-c2ccccc2)n1 | 99.6 |
| C-O | COC(=O)c1c[c]nc(-c2ccccc2)n1 + methoxy radical (C[O]) | 106.1 |
| C-O | COC(=O)c1cc([O])nc(-c2ccccc2)n1 + methyl radical ([CH3]) | 81.2 |
| C-C | COC(=O)c1cc(OC)n[c]n1 + phenyl radical ([c]1ccccc1) | 118.1 |
| C-H | [CH2]OC(=O)c1cc(OC)nc(-c2ccccc2)n1 + hydrogen atom ([H]) | 99.2 |
| C-H | COC(=O)c1[c]c(OC)nc(-c2ccccc2)n1 + hydrogen atom ([H]) | 117.8 |
| C-H | [CH2]Oc1cc(C(=O)OC)nc(-c2ccccc2)n1 + hydrogen atom ([H]) | 99.1 |
| C-H | COC(=O)c1cc(OC)nc(-c2[c]cccc2)n1 + hydrogen atom ([H]) | 114.3 |
| C-H | COC(=O)c1cc(OC)nc(-c2c[c]ccc2)n1 + hydrogen atom ([H]) | 112.7 |
| C-H | COC(=O)c1cc(OC)nc(-c2cc[c]cc2)n1 + hydrogen atom ([H]) | 112.8 |

COC(=O)c1nc(C(N)=O)cc(N(C)C)n1

| bond | radicals formed | bond dissociation enthalpy (kcal/mol) |
| --- | --- | --- |
| C-O | methyl radical ([CH3]) + CN(C)c1cc(C(N)=O)nc(C([O])=O)n1 | 86.0 |
| C-O | methoxy radical (C[O]) + CN(C)c1cc(C(N)=O)nc([C]=O)n1 | 99.2 |
| C-C | CO[C]=O + CN(C)c1cc(C(N)=O)n[c]n1 | 98.1 |
| C-C | COC(=O)c1n[c]cc(N(C)C)n1 + N[C]=O | 100.7 |
| C-N | COC(=O)c1nc([C]=O)cc(N(C)C)n1 + amino radical ([NH2]) | 106.8 |
| C-N | COC(=O)c1n[c]cc(C(N)=O)n1 + C[N]C | 102.1 |
| C-N | C[N]c1cc(C(N)=O)nc(C(=O)OC)n1 + methyl radical ([CH3]) | 81.7 |
| C-H | [CH2]OC(=O)c1nc(C(N)=O)cc(N(C)C)n1 + hydrogen atom ([H]) | 99.1 |
| N-H | COC(=O)c1nc(C([NH])=O)cc(N(C)C)n1 + hydrogen atom ([H]) | 116.9 |
| C-H | COC(=O)c1nc(C(N)=O)[c]c(N(C)C)n1 + hydrogen atom ([H]) | 115.0 |
| C-H | [CH2]N(C)c1cc(C(N)=O)nc(C(=O)OC)n1 + hydrogen atom ([H]) | 91.6 |